Reaction enthalpies from bond strengths, computed (gas phase, 298.15 K, bond dissociation enthalpies in kcal/mol, ±0.5 kcal/mol)

C=COC(=O)CCCO + C → CO + C=COC(=O)CCC: ΔH 6.6 kcal/mol
  broken: O-C in C=COC(=O)CCCO 95.3, C-H in C 104.7
  formed: O-C in CO 91.8, C-H in C=COC(=O)CCC 101.6

CC(=O)N(C)CS + [H][H] → C + CN(C=O)CS: ΔH -8.1 kcal/mol
  broken: C-C in CC(=O)N(C)CS 87.5, H-H in [H][H] 104.1
  formed: C-H in C 104.7, C-H in CN(C=O)CS 95.0

CCCN=CCF + O → ON=CCF + CCC: ΔH 31.0 kcal/mol
  broken: N-C in CCCN=CCF 76.9, O-H in O 118.6
  formed: N-O in ON=CCF 63.1, C-H in CCC 101.4

NC(=O)c1ncc[nH]1 + OO → Oc1ncc[nH]1 + NC(=O)O: ΔH -66.6 kcal/mol
  broken: C-C in NC(=O)c1ncc[nH]1 111.8, O-O in OO 50.1
  formed: C-O in Oc1ncc[nH]1 119.3, C-O in NC(=O)O 109.2

OCCC1OCOO1 + OO → OCO + OCC1OCOO1: ΔH -55.4 kcal/mol
  broken: C-C in OCCC1OCOO1 89.2, O-O in OO 50.1
  formed: C-O in OCO 98.7, C-O in OCC1OCOO1 96.0